**Bond lengths and angles (computed, isolated molecules, atoms numbered as in the SMILES, hydrogens last)**

**OCCC(O)(O)CC1CCC1**

bond: length (Å)
O1-C2: 1.433
C2-C3: 1.513
C3-C4: 1.526
C4-O5: 1.403
C4-O6: 1.420
C4-C7: 1.522
C7-C8: 1.514
C8-C9: 1.546
C9-C10: 1.543
C10-C11: 1.543
C11-C8: 1.551

angle: value (degrees)
O1-C2-C3: 108.2
C2-C3-C4: 113.7
C3-C4-O5: 111.9
C3-C4-O6: 105.6
C3-C4-C7: 113.0
O5-C4-O6: 110.2
O5-C4-C7: 106.5
O6-C4-C7: 109.6
C4-C7-C8: 115.8
C7-C8-C9: 117.1
C7-C8-C11: 120.5
C9-C8-C11: 87.7
C8-C9-C10: 88.5
C9-C10-C11: 88.1

**OCCC(O)(O)Cc1ccc(Cl)cc1**

bond: length (Å)
O1-C2: 1.432
C2-C3: 1.513
C3-C4: 1.525
C4-O5: 1.402
C4-O6: 1.413
C4-C7: 1.532
C7-C8: 1.502
C8:C9: 1.396
C9:C10: 1.388
C10:C11: 1.389
C11-Cl12: 1.733
C11:C13: 1.386
C13:C14: 1.391
C14:C8: 1.395

angle: value (degrees)
O1-C2-C3: 108.4
C2-C3-C4: 113.5
C3-C4-O5: 111.9
C3-C4-O6: 105.9
C3-C4-C7: 111.0
O5-C4-O6: 110.8
O5-C4-C7: 106.5
O6-C4-C7: 110.8
C4-C7-C8: 112.5
C7-C8-C9: 121.0
C7-C8-C14: 120.5
C9-C8-C14: 118.5
C8-C9-C10: 121.0
C9-C10-C11: 119.2

**OCCC(O)(O)Cc1ccco1**

bond: length (Å)
O1-C2: 1.433
C2-C3: 1.513
C3-C4: 1.526
C4-O5: 1.401
C4-O6: 1.411
C4-C7: 1.532
C7-C8: 1.483
C8:C9: 1.354
C9:C10: 1.433
C10:C11: 1.352
C11:O12: 1.365
O12:C8: 1.370

angle: value (degrees)
O1-C2-C3: 108.4
C2-C3-C4: 113.3
C3-C4-O5: 111.7
C3-C4-O6: 105.9
C3-C4-C7: 110.7
O5-C4-O6: 111.3
O5-C4-C7: 106.4
O6-C4-C7: 110.9
C4-C7-C8: 113.3
C7-C8-C9: 133.5
C7-C8-O12: 116.7
C9-C8-O12: 109.8
C8-C9-C10: 106.7
C9-C10-C11: 106.1

**OCCC(O)(O)Cc1cccs1**

bond: length (Å)
O1-C2: 1.433
C2-C3: 1.513
C3-C4: 1.526
C4-O5: 1.411
C4-O6: 1.402
C4-C7: 1.532
C7-C8: 1.497
C8:C9: 1.369
C9:C10: 1.421
C10:C11: 1.366
C11:S12: 1.711
S12:C8: 1.722

angle: value (degrees)
O1-C2-C3: 108.4
C2-C3-C4: 113.5
C3-C4-O5: 106.0
C3-C4-O6: 111.9
C3-C4-C7: 110.8
O5-C4-O6: 111.0
O5-C4-C7: 110.8
O6-C4-C7: 106.4
C4-C7-C8: 112.9
C7-C8-C9: 128.6
C7-C8-S12: 120.8
C9-C8-S12: 110.5
C8-C9-C10: 113.1
C9-C10-C11: 112.6

**OCCC(O)(O)OC(F)(F)F**

bond: length (Å)
O1-C2: 1.432
C2-C3: 1.512
C3-C4: 1.516
C4-O5: 1.372
C4-O6: 1.368
C4-O7: 1.467
O7-C8: 1.337
C8-F9: 1.327
C8-F10: 1.336
C8-F11: 1.339

angle: value (degrees)
O1-C2-C3: 108.1
C2-C3-C4: 113.6
C3-C4-O5: 114.6
C3-C4-O6: 108.7
C3-C4-O7: 104.0
O5-C4-O6: 109.1
O5-C4-O7: 110.5
O6-C4-O7: 109.7
C4-O7-C8: 119.1
O7-C8-F9: 108.2
O7-C8-F10: 112.9
O7-C8-F11: 113.5
F9-C8-F10: 107.2
F9-C8-F11: 107.8

**OCCCC(O)(O)Oc1ccccc1**

bond: length (Å)
O1-C2: 1.431
C2-C3: 1.517
C3-C4: 1.525
C4-C5: 1.522
C5-O6: 1.378
C5-O7: 1.388
C5-O8: 1.436
O8-C9: 1.376
C9:C10: 1.391
C10:C11: 1.389
C11:C12: 1.391
C12:C13: 1.389
C13:C14: 1.393
C14:C9: 1.394

angle: value (degrees)
O1-C2-C3: 113.4
C2-C3-C4: 116.5
C3-C4-C5: 116.8
C4-C5-O6: 107.4
C4-C5-O7: 114.3
C4-C5-O8: 105.5
O6-C5-O7: 107.5
O6-C5-O8: 111.6
O7-C5-O8: 110.6
C5-O8-C9: 118.3
O8-C9-C10: 116.2
O8-C9-C14: 123.5
C10-C9-C14: 120.2
C9-C10-C11: 120.0